# Computed geometry and vibrations of COCCC(=O)/N=C\C#N, C6H8N2O2 (isolated molecules, Å, at the energy minimum)

18
C6H8N2O2
C 0.72 -0.10 -2.38
H -0.95 -1.93 1.28
O -1.54 1.47 -1.35
H 0.27 -1.65 2.55
H 1.17 1.94 0.37
N 0.63 1.08 -1.93
H 0.71 -2.52 1.06
C -0.13 -1.21 -2.01
H -1.30 0.39 1.27
H 0.06 0.83 2.33
N -0.78 -2.13 -1.75
H 1.49 -0.33 -3.12
C -0.39 1.41 -1.01
C 0.10 -1.71 1.47
C 0.10 1.75 0.38
O 0.50 -0.52 0.83
C -0.23 0.59 1.30
H -0.43 2.65 0.71

Harmonic vibrations (cm^-1): 25, 77, 93, 103, 130, 192, 207, 238, 268, 326, 380, 463, 500, 586, 690, 738, 821, 865, 923, 968, 993, 1035, 1087, 1157, 1169, 1191, 1230, 1260, 1280, 1366, 1403, 1415, 1476, 1484, 1499, 1509, 1531, 1683, 1778, 2275, 3000, 3009, 3042, 3073, 3080, 3142, 3152, 3166
Zero-point energy: 87.3 kcal/mol
Entropy at 298.15 K (vibrations below 60 cm^-1 counted as 60): 428.0 J/(mol K)
Rotational constants (GHz): 1.547, 1.378, 0.910